Calculated positions (Å) and forces (eV/Å, ±0.009), distorted molecules. Atoms in the order of the SMILES, hydrogens last

CS(=O)(=O)C[C@@H]([SiH3])Cl:

Energy above the relaxed shape: 0.234 eV

{"atoms": ["C", "S", "O", "O", "C", "C", "Si", "Cl", "H", "H", "H", "H", "H", "H", "H", "H", "H"],
 "positions": [[-2.147, -1.012, -0.917], [-1.75, 0.136, 0.336], [-1.935, 1.463, -0.248], [-2.436, -0.2, 1.503], [0.015, -0.119, 0.674], [1.005, 0.476, -0.272], [2.72, 0.695, 0.434], [1.128, -0.511, -1.761], [-3.234, -0.959, -1.086], [-1.92, -2.002, -0.575], [-1.565, -0.789, -1.808], [0.088, 0.391, 1.686], [0.103, -1.147, 0.87], [0.585, 1.438, -0.624], [2.614, 1.592, 1.607], [3.643, 1.216, -0.622], [3.175, -0.673, 0.852]],
 "forces": [[-0.476, -0.211, -0.439], [1.173, 2.479, -2.999], [0.488, -1.275, 0.671], [-1.22, -0.813, 2.386], [-0.924, 1.743, 1.616], [-0.694, 0.794, -0.743], [0.669, -0.479, -0.032], [0.171, -0.235, -0.234], [0.5, 0.244, 0.022], [0.191, -0.524, 0.235], [-0.197, 0.082, 0.007], [-0.056, -0.414, -1.05], [0.421, -1.467, 0.081], [0.303, -0.314, 0.257], [0.07, -0.025, -0.094], [-0.328, -0.051, 0.361], [-0.091, 0.463, -0.047]]}

COC(=O)[C@@H](N)C(=O)NC[SiH3]:

Energy above the relaxed shape: 1.115 eV

{"atoms": ["C", "O", "C", "O", "C", "N", "C", "O", "N", "C", "Si", "H", "H", "H", "H", "H", "H", "H", "H", "H", "H", "H", "H"],
 "positions": [[-0.108, 1.211, -3.793], [-0.009, 1.603, -2.418], [-0.771, 0.899, -1.588], [-1.577, 0.069, -1.929], [-0.524, 1.256, -0.132], [-1.724, 1.153, 0.682], [0.593, 0.329, 0.375], [1.537, 0.025, -0.335], [0.435, -0.065, 1.652], [1.383, -0.957, 2.298], [0.72, -2.718, 2.392], [0.583, 1.852, -4.328], [-1.124, 1.348, -4.153], [0.176, 0.168, -3.898], [-0.124, 2.268, -0.08], [-2.441, 2.247, 0.569], [-2.291, 0.395, 0.316], [-0.43, 0.207, 2.093], [2.294, -0.939, 1.701], [1.629, -0.575, 3.289], [1.707, -3.595, 3.054], [-0.531, -2.717, 3.178], [0.432, -3.209, 1.033]],
 "forces": [[-0.009, 0.028, 0.0], [-0.006, 0.002, -0.015], [0.019, 0.03, -0.005], [0.0, -0.022, 0.002], [-0.141, 0.273, -0.213], [-2.407, 4.129, 0.114], [0.005, -0.07, 0.087], [-0.032, 0.02, -0.004], [-0.014, 0.002, -0.009], [-0.008, -0.012, 0.006], [0.007, -0.012, -0.004], [-0.004, 0.0, 0.005], [0.006, -0.003, 0.005], [0.005, -0.021, -0.004], [0.021, -0.036, -0.008], [2.83, -4.552, 0.194], [-0.274, 0.212, -0.173], [0.002, 0.018, 0.021], [0.008, -0.001, -0.004], [0.002, 0.005, 0.004], [-0.007, 0.004, -0.002], [-0.006, 0.001, 0.003], [0.004, 0.004, 0.002]]}

C(#Cc1cccs1)Cc1ccco1:

Energy above the relaxed shape: 0.946 eV

{"atoms": ["C", "C", "C", "C", "C", "C", "S", "C", "C", "C", "C", "C", "O", "H", "H", "H", "H", "H", "H", "H", "H"],
 "positions": [[0.357, -0.754, -0.884], [0.664, -1.15, 0.215], [1.022, -1.621, 1.502], [1.142, -0.899, 2.665], [1.515, -1.704, 3.771], [1.67, -3.019, 3.433], [1.368, -3.288, 1.773], [-0.21, -0.28, -2.079], [-0.799, 1.03, -2.119], [-0.523, 2.3, -2.507], [-1.665, 3.087, -2.146], [-2.539, 2.231, -1.566], [-2.029, 0.97, -1.542], [0.965, 0.164, 2.708], [1.659, -1.325, 4.771], [1.948, -3.84, 4.072], [0.855, -0.064, -2.806], [-0.629, -0.999, -2.717], [0.381, 2.632, -2.986], [-1.811, 4.142, -2.294], [-3.518, 2.349, -1.143]],
 "forces": [[-0.365, -0.606, 1.801], [0.121, -0.076, 0.21], [0.081, 0.02, -0.096], [0.004, 0.014, 0.023], [-0.023, 0.016, -0.023], [0.025, -0.025, 0.029], [0.0, -0.018, -0.01], [5.953, 1.252, -4.037], [-1.487, 0.432, 0.733], [0.241, -0.112, -0.096], [0.006, -0.068, 0.017], [-0.119, -0.09, 0.058], [-0.696, 0.869, 0.147], [0.006, -0.002, 0.0], [0.003, -0.001, 0.01], [-0.012, 0.016, -0.015], [-2.517, -0.562, 1.652], [-1.225, -1.066, -0.388], [-0.008, -0.006, 0.009], [0.025, -0.018, -0.016], [-0.012, 0.033, -0.007]]}